# Calculated electron affinities of radicals (gas phase, 298.15 K, ±2 kJ/mol)

| radical | anion | electron affinity (kJ/mol) |
| --- | --- | --- |
| [NH]C(=O)C=CC1CCC1 | [NH-]C(=O)C=CC1CCC1 | 280.0 |